# Computed bond dissociation enthalpies (isolated molecules, 298.15 K, ±2 kJ/mol)

## C#Cc1cncc(CO)c1

bond,radicals formed,bond dissociation enthalpy (kJ/mol)
C-C,[C]#C + OCc1c[c]cnc1,584.1
C-C,C#Cc1c[c]cnc1 + [CH2]O,416.7
C-O,C#Cc1cncc([CH2])c1 + [OH],340.6
C-H,[C]#Cc1cncc(CO)c1 + [H],551.3
C-H,C#Cc1[c]ncc(CO)c1 + [H],453.4
C-H,C#Cc1cn[c]c(CO)c1 + [H],448.6
C-H,C#Cc1cncc([CH]O)c1 + [H],346.9
O-H,C#Cc1cncc(C[O])c1 + [H],441.3
C-H,C#Cc1[c]c(CO)cnc1 + [H],476.9

## C#Cc1cncc(OC(C)=O)c1

bond,radicals formed,bond dissociation enthalpy (kJ/mol)
C-C,[C]#C + CC(=O)Oc1c[c]cnc1,583.5
C-O,C#Cc1c[c]cnc1 + CC([O])=O,414.8
C-O,C#Cc1cncc([O])c1 + C[C]=O,322.8
C-C,C#Cc1cncc(O[C]=O)c1 + [CH3],396.9
C-H,[C]#Cc1cncc(OC(C)=O)c1 + [H],550.8
C-H,C#Cc1[c]ncc(OC(C)=O)c1 + [H],455.3
C-H,C#Cc1cn[c]c(OC(C)=O)c1 + [H],452.8
C-H,C#Cc1cncc(OC([CH2])=O)c1 + [H],412.4
C-H,C#Cc1[c]c(OC(C)=O)cnc1 + [H],483.4

## C#Cc1cncc(S(C)(=O)=O)c1

bond,radicals formed,bond dissociation enthalpy (kJ/mol)
C-C,[C]#C + CS(=O)(=O)c1c[c]cnc1,584.7
C-S,C#Cc1c[c]cnc1 + C[S](=O)=O,340.2
C-S,C#Cc1cncc([S](=O)=O)c1 + [CH3],302.9
C-H,[C]#Cc1cncc(S(C)(=O)=O)c1 + [H],554.9
C-H,C#Cc1[c]ncc(S(C)(=O)=O)c1 + [H],455.0
C-H,C#Cc1cn[c]c(S(C)(=O)=O)c1 + [H],455.5
C-H,C#Cc1cncc(S([CH2])(=O)=O)c1 + [H],436.9
C-H,C#Cc1[c]c(S(C)(=O)=O)cnc1 + [H],481.3

## C#Cc1cncc(SC)c1

bond,radicals formed,bond dissociation enthalpy (kJ/mol)
C-C,[C]#C + CSc1c[c]cnc1,583.4
C-S,C#Cc1c[c]cnc1 + C[S],361.4
C-S,C#Cc1cncc([S])c1 + [CH3],284.8
C-H,[C]#Cc1cncc(SC)c1 + [H],548.3
C-H,C#Cc1[c]ncc(SC)c1 + [H],454.9
C-H,C#Cc1cn[c]c(SC)c1 + [H],445.7
C-H,C#Cc1cncc(S[CH2])c1 + [H],395.1
C-H,C#Cc1[c]c(SC)cnc1 + [H],471.7

## C=Cc1cncc(-c2ccccc2)c1

bond,radicals formed,bond dissociation enthalpy (kJ/mol)
C-C,[CH]=C + [c]1cncc(-c2ccccc2)c1,486.8
C-C,C=Cc1c[c]cnc1 + [c]1ccccc1,495.1
C-H,[CH]=Cc1cncc(-c2ccccc2)c1 + [H],464.3
C-H,C=[C]c1cncc(-c2ccccc2)c1 + [H],433.2
C-H,C=Cc1[c]ncc(-c2ccccc2)c1 + [H],446.2
C-H,C=Cc1cn[c]c(-c2ccccc2)c1 + [H],447.4
C-H,C=Cc1cncc(-c2[c]cccc2)c1 + [H],471.0
C-H,C=Cc1cncc(-c2c[c]ccc2)c1 + [H],471.4
C-H,C=Cc1cncc(-c2cc[c]cc2)c1 + [H],472.8
C-H,C=Cc1[c]c(-c2ccccc2)cnc1 + [H],467.1

## C=Cc1cncc(C#N)c1

bond,radicals formed,bond dissociation enthalpy (kJ/mol)
C-C,[CH]=C + N#Cc1c[c]cnc1,489.9
C-C,C=Cc1c[c]cnc1 + [C]#N,554.8
C-H,[CH]=Cc1cncc(C#N)c1 + [H],465.0
C-H,C=[C]c1cncc(C#N)c1 + [H],433.8
C-H,C=Cc1[c]ncc(C#N)c1 + [H],447.5
C-H,C=Cc1cn[c]c(C#N)c1 + [H],456.0
C-H,C=Cc1[c]c(C#N)cnc1 + [H],474.7